Calculated electron affinities of radicals (gas phase, 298.15 K, machine-learned potential, ±0.5 kcal/mol):

radical,anion,electron affinity (kcal/mol)
C[C](C#N)c1cccs1,C[C-](C#N)c1cccs1,40.3
C[C](C#N)[Si](C)(C)C,C[C-](C#N)[Si](C)(C)C,40.8